Computed electron affinities of radicals (isolated molecules, 298.15 K, ±2 kJ/mol)

radical: anion; electron affinity (kJ/mol)
[C]#Cc1cccc(NCCl)c1: [C-]#Cc1cccc(NCCl)c1; 316.7
[NH]C(=O)c1ncnc2snnc12: [NH-]C(=O)c1ncnc2snnc12; 351.8